# Computed geometry of CO[C@]1([C@H](Nc2cncc(N)c2)SC)CCC[C@@H]2CCCC[C@@H]2N1, C18H30N4OS (isolated molecules, Å, at the energy minimum)

54
CO[C@]1([C@H](Nc2cncc(N)c2)SC)CCC[C@@H]2CCCC[C@@H]2N1 C18H30N4OS
C -0.7795 3.0365 -0.3382
O -1.1986 2.1785 0.7009
C -0.9181 0.7732 0.5417
C -1.6993 0.1855 -0.6668
N -1.0228 0.3616 -1.9471
C -0.6134 -0.7441 -2.6936
C -0.1052 -1.8991 -2.0877
N 0.3126 -2.9538 -2.7893
C 0.2632 -2.9025 -4.1153
C -0.2054 -1.7886 -4.8201
N -0.2858 -1.8100 -6.2129
C -0.6557 -0.6987 -4.0871
S -3.3716 0.8879 -0.7262
C -4.1076 -0.3509 -1.8121
C -1.4656 0.1670 1.8368
C -0.8653 -1.1746 2.2423
C 0.4567 -1.0430 2.9946
C 1.6712 -0.6742 2.1445
C 2.9284 -0.5468 3.0121
C 2.9292 0.7209 3.8632
C 2.7509 1.9581 2.9908
C 1.4822 1.8652 2.1459
C 1.5108 0.5941 1.2932
N 0.4444 0.4369 0.3048
H -1.4423 2.9799 -1.2050
H 0.2442 2.8258 -0.6556
H -0.8187 4.0464 0.0631
H -1.8006 -0.8858 -0.4812
H -1.4634 1.0749 -2.5075
H -0.0032 -1.9537 -1.0129
H 0.6131 -3.7761 -4.6534
H 0.3468 -2.4604 -6.6486
H -0.2292 -0.9032 -6.6459
H -1.0471 0.1771 -4.5928
H -3.5744 -0.4138 -2.7587
H -4.1160 -1.3277 -1.3327
H -5.1311 -0.0372 -2.0022
H -2.5461 0.0842 1.7194
H -1.3057 0.8946 2.6322
H -0.7365 -1.8206 1.3692
H -1.5789 -1.6779 2.8973
H 0.6843 -1.9942 3.4832
H 0.3184 -0.3151 3.7989
H 1.8227 -1.4935 1.4346
H 3.8069 -0.5273 2.3596
H 3.0267 -1.4311 3.6457
H 2.1231 0.6789 4.5998
H 3.8615 0.7868 4.4264
H 3.6164 2.0531 2.3268
H 2.7254 2.8588 3.6061
H 0.6054 1.8745 2.7949
H 1.3945 2.7365 1.4957
H 2.4256 0.6542 0.6929
H 0.7225 0.7128 -0.6236

Rotational constants (GHz): 0.327, 0.144, 0.120